Computed conformers (gas phase, atoms numbered as in the SMILES, hydrogens last, machine-learned potential, ±0.1 kcal/mol)

C[C@@H]1C[C@@H]2[C@@H](CNCCN2C(N)=O)[C@H](NC(=O)C2CCCC2)C1:

| conformer | shape | energy above the lowest (kcal/mol) |
| --- | --- | --- |
| 1 | C9-N10-C11-N12 -177°; N10-C11-N12-H39 40°; C5-C14-N15-C16 110°; C14-N15-C16-O17 2°; N15-C16-C18-C19 103°; hydrogen bond N7-H···O17 2.12 Å | 0.00 |
| 2 | C9-N10-C11-N12 4°; N10-C11-N12-H39 169°; C5-C14-N15-C16 112°; C14-N15-C16-O17 -2°; N15-C16-C18-C19 -23°; hydrogen bond N7-H···O17 2.09 Å | 0.31 |
| 3 | C9-N10-C11-N12 -17°; N10-C11-N12-H39 -166°; C5-C14-N15-C16 157°; C14-N15-C16-O17 -6°; N15-C16-C18-C19 140° | 1.04 |
| 4 | C9-N10-C11-N12 -6°; N10-C11-N12-H39 38°; C5-C14-N15-C16 100°; C14-N15-C16-O17 6°; N15-C16-C18-C19 95° | 1.57 |
| 5 | C9-N10-C11-N12 -18°; N10-C11-N12-H39 -165°; C5-C14-N15-C16 104°; C14-N15-C16-O17 4°; N15-C16-C18-C19 101° | 1.65 |

C[C@@H]1C[C@H](NC(=O)C2CCCC2)[C@@H]2CNCCN(C(N)=O)[C@@H]2C1:

| conformer | shape | energy above the lowest (kcal/mol) |
| --- | --- | --- |
| 1 | C3-C4-N5-C6 159°; C4-N5-C6-O7 -2°; N5-C6-C8-C9 -106°; C17-N18-C19-N20 -15°; N18-C19-N20-H49 -165°; C1 on C2 equatorial; N5 on C4 equatorial; C14 on C13 axial; N18 on C22 equatorial | 0.00 |
| 2 | C3-C4-N5-C6 79°; C4-N5-C6-O7 4°; N5-C6-C8-C9 106°; C17-N18-C19-N20 174°; N18-C19-N20-H49 34°; C1 on C2 equatorial; N5 on C4 equatorial; C14 on C13 axial; N18 on C22 equatorial | 0.09 |
| 3 | C3-C4-N5-C6 159°; C4-N5-C6-O7 3°; N5-C6-C8-C9 82°; C17-N18-C19-N20 175°; N18-C19-N20-H49 -170°; C1 on C2 equatorial; N5 on C4 equatorial; C14 on C13 axial; N18 on C22 equatorial | 0.91 |
| 4 | C3-C4-N5-C6 156°; C4-N5-C6-O7 1°; N5-C6-C8-C9 156°; C17-N18-C19-N20 172°; N18-C19-N20-H49 24°; C1 on C2 equatorial; N5 on C4 equatorial; C14 on C13 axial; N18 on C22 equatorial | 1.50 |
| 5 | C3-C4-N5-C6 156°; C4-N5-C6-O7 2°; N5-C6-C8-C9 174°; C17-N18-C19-N20 169°; N18-C19-N20-H49 167°; C1 on C2 equatorial; N5 on C4 equatorial; C14 on C13 axial; N18 on C22 equatorial | 2.83 |

C[C@@H]1C[C@H](NC(=O)C2CCCC2)[C@H]2CNCCN(C(N)=O)[C@@H]2C1:

| conformer | shape | energy above the lowest (kcal/mol) |
| --- | --- | --- |
| 1 | C3-C4-N5-C6 133°; C4-N5-C6-O7 -1°; N5-C6-C8-C9 141°; C17-N18-C19-N20 4°; N18-C19-N20-H49 37°; C1 on C2 equatorial; N5 on C4 equatorial; C14 on C13 equatorial; N18 on C22 equatorial | 0.00 |
| 2 | C3-C4-N5-C6 132°; C4-N5-C6-O7 4°; N5-C6-C8-C9 119°; C17-N18-C19-N20 4°; N18-C19-N20-H49 169°; C1 on C2 equatorial; N5 on C4 equatorial; C14 on C13 equatorial; N18 on C22 equatorial | 0.20 |
| 3 | C3-C4-N5-C6 138°; C4-N5-C6-O7 0°; N5-C6-C8-C9 -106°; C17-N18-C19-N20 18°; N18-C19-N20-H49 166°; C1 on C2 equatorial; N5 on C4 equatorial; C14 on C13 equatorial; N18 on C22 equatorial | 0.39 |
| 4 | C3-C4-N5-C6 140°; C4-N5-C6-O7 2°; N5-C6-C8-C9 -103°; C17-N18-C19-N20 18°; N18-C19-N20-H49 166°; C1 on C2 equatorial; N5 on C4 equatorial; C14 on C13 equatorial; N18 on C22 equatorial | 0.39 |
| 5 | C3-C4-N5-C6 127°; C4-N5-C6-O7 7°; N5-C6-C8-C9 -152°; C17-N18-C19-N20 4°; N18-C19-N20-H49 37°; C1 on C2 equatorial; N5 on C4 equatorial; C14 on C13 equatorial; N18 on C22 equatorial | 1.47 |

C[C@H]1C[C@@H]2[C@@H](CNCCN2C(N)=O)[C@H](NC(=O)C2CCCC2)C1:

| conformer | shape | energy above the lowest (kcal/mol) |
| --- | --- | --- |
| 1 | C9-N10-C11-N12 -11°; N10-C11-N12-H39 -166°; C5-C14-N15-C16 111°; C14-N15-C16-O17 -1°; N15-C16-C18-C19 -143°; hydrogen bond N7-H···O17 2.09 Å | 0.00 |
| 2 | C9-N10-C11-N12 -18°; N10-C11-N12-H39 -32°; C5-C14-N15-C16 152°; C14-N15-C16-O17 -5°; N15-C16-C18-C19 -107° | 2.73 |
| 3 | C9-N10-C11-N12 172°; N10-C11-N12-H39 -36°; C5-C14-N15-C16 155°; C14-N15-C16-O17 -8°; N15-C16-C18-C19 -100° | 4.28 |
| 4 | C9-N10-C11-N12 -18°; N10-C11-N12-H39 -30°; C5-C14-N15-C16 153°; C14-N15-C16-O17 -10°; N15-C16-C18-C19 53° | 4.54 |
| 5 | C9-N10-C11-N12 -14°; N10-C11-N12-H39 31°; C5-C14-N15-C16 117°; C14-N15-C16-O17 2°; N15-C16-C18-C19 95° | 4.72 |

CC(=O)NCOC(=N)C[C@@H]1CO1:

| conformer | shape | energy above the lowest (kcal/mol) |
| --- | --- | --- |
| 1 | C1-C2-N4-C5 -173°; C2-N4-C5-O6 85°; N4-C5-O6-C7 -178°; C5-O6-C7-N8 -5°; O6-C7-C9-C10 158° | 0.00 |
| 2 | C1-C2-N4-C5 171°; C2-N4-C5-O6 -76°; N4-C5-O6-C7 171°; C5-O6-C7-N8 9°; O6-C7-C9-C10 76° | 0.18 |
| 3 | C1-C2-N4-C5 176°; C2-N4-C5-O6 -78°; N4-C5-O6-C7 174°; C5-O6-C7-N8 9°; O6-C7-C9-C10 76° | 0.22 |
| 4 | C1-C2-N4-C5 175°; C2-N4-C5-O6 -76°; N4-C5-O6-C7 173°; C5-O6-C7-N8 10°; O6-C7-C9-C10 77° | 0.25 |
| 5 | C1-C2-N4-C5 13°; C2-N4-C5-O6 76°; N4-C5-O6-C7 -178°; C5-O6-C7-N8 -2°; O6-C7-C9-C10 159° | 0.47 |